**Conformers (computed, isolated molecules, atoms numbered as in the SMILES, hydrogens last, ±0.4 kJ/mol)**

CP(C)[C@@H]1SCCC[C@@H]1O

| conformer | shape | relative energy (kJ/mol) |
| --- | --- | --- |
| 1 | C1-P2-C4-S5 41°; C8-C9-O10-H25 -79°; P2 on C4 equatorial; O10 on C9 axial | 0.00 |
| 2 | C1-P2-C4-S5 -82°; C8-C9-O10-H25 -86°; P2 on C4 equatorial; O10 on C9 axial | 3.13 |
| 3 | C1-P2-C4-S5 39°; C8-C9-O10-H25 62°; P2 on C4 equatorial; O10 on C9 axial | 12.54 |
| 4 | C1-P2-C4-S5 -157°; C8-C9-O10-H25 -166° | 20.76 |
| 5 | C1-P2-C4-S5 49°; C8-C9-O10-H25 -94° | 22.08 |

CP(C)[C@@H]1SCCC[C@H]1O

| conformer | shape | relative energy (kJ/mol) |
| --- | --- | --- |
| 1 | C1-P2-C4-S5 41°; C8-C9-O10-H25 170°; P2 on C4 equatorial; O10 on C9 equatorial | 0.00 |
| 2 | C1-P2-C4-S5 -38°; C8-C9-O10-H25 -162°; P2 on C4 equatorial; O10 on C9 equatorial | 8.69 |
| 3 | C1-P2-C4-S5 -55°; C8-C9-O10-H25 52°; P2 on C4 equatorial; O10 on C9 equatorial | 12.37 |
| 4 | C1-P2-C4-S5 -161°; C8-C9-O10-H25 50°; P2 on C4 equatorial; O10 on C9 equatorial | 15.83 |
| 5 | C1-P2-C4-S5 -54°; C8-C9-O10-H25 166° | 24.47 |

CP(C)[C@@H]1SCCCCN1C(F)(F)F

| conformer | shape | relative energy (kJ/mol) |
| --- | --- | --- |
| 1 | C1-P2-C4-S5 -59°; C9-N10-C11-F12 -153° | 0.00 |
| 2 | C1-P2-C4-S5 -165°; C9-N10-C11-F12 -38° | 1.44 |
| 3 | C1-P2-C4-S5 -176°; C9-N10-C11-F12 -157° | 2.74 |
| 4 | C1-P2-C4-S5 -69°; C9-N10-C11-F12 -163° | 4.39 |
| 5 | C1-P2-C4-S5 58°; C9-N10-C11-F12 86° | 7.53 |

CP(C)[C@@H]1SCCN[C@@H]2C[C@@H](Cl)[C@@H](C#N)[C@H]12

| conformer | shape | relative energy (kJ/mol) |
| --- | --- | --- |
| 1 | C1-P2-C4-S5 -175° | 0.00 |
| 2 | C1-P2-C4-S5 -62° | 3.71 |
| 3 | C1-P2-C4-S5 -177° | 12.19 |
| 4 | C1-P2-C4-S5 -176° | 15.63 |

CP(C)[C@@H]1SCCN[C@@H]2C[C@H](Cl)[C@@H](C#N)[C@@H]12

| conformer | shape | relative energy (kJ/mol) |
| --- | --- | --- |
| 1 | C1-P2-C4-S5 47° | 0.00 |
| 2 | C1-P2-C4-S5 -173° | 8.57 |
| 3 | C1-P2-C4-S5 47° | 9.26 |
| 4 | C1-P2-C4-S5 -61° | 10.81 |

CP(C)[C@@H]1SCCN[C@H]2C[C@@H](Cl)[C@@H](C#N)[C@@H]21

| conformer | shape | relative energy (kJ/mol) |
| --- | --- | --- |
| 1 | C1-P2-C4-S5 48° | 0.00 |
| 2 | C1-P2-C4-S5 -54° | 2.76 |
| 3 | C1-P2-C4-S5 -67° | 6.85 |
| 4 | C1-P2-C4-S5 -168° | 7.43 |
| 5 | C1-P2-C4-S5 -152° | 13.88 |